Conformers (calculated, isolated molecules, atoms numbered as in the SMILES, hydrogens last, from a machine-learned potential, ±0.004 eV)

CC(=O)OC[C@@H](O)CC(C)(C)C:

conformer: shape, ΔE (eV)
- 1: C1-C2-O4-C5 179°; C2-O4-C5-C6 -180°; O4-C5-C6-O7 57°; C5-C6-O7-H19 -51°; C5-C6-C8-C9 165°, 0.000
- 2: C1-C2-O4-C5 176°; C2-O4-C5-C6 73°; O4-C5-C6-O7 -93°; C5-C6-O7-H19 43°; C5-C6-C8-C9 161°; hydrogen bond O7-H···O3 1.90 Å, 0.008
- 3: C1-C2-O4-C5 180°; C2-O4-C5-C6 88°; O4-C5-C6-O7 57°; C5-C6-O7-H19 -49°; C5-C6-C8-C9 165°, 0.011
- 4: C1-C2-O4-C5 176°; C2-O4-C5-C6 72°; O4-C5-C6-O7 -93°; C5-C6-O7-H19 43°; C5-C6-C8-C9 163°; hydrogen bond O7-H···O3 1.89 Å, 0.018
- 5: C1-C2-O4-C5 176°; C2-O4-C5-C6 74°; O4-C5-C6-O7 -92°; C5-C6-O7-H19 42°; C5-C6-C8-C9 69°; hydrogen bond O7-H···O3 1.90 Å, 0.057

C[Si@@](C[C@@H](O)C(F)F)([C@@H](S)NN)n1nc(C#N)c(NOC=O)n1:

- 1: C1-Si2-C3-C4 34°; Si2-C3-C4-O5 43°; C3-C4-O5-H30 39°; C3-C4-C6-F7 -58°; C1-Si2-C9-S10 167°; hydrogen bond N19-H···O22 2.03 Å, 0.000
- 2: C1-Si2-C3-C4 -76°; Si2-C3-C4-O5 -79°; C3-C4-O5-H30 50°; C3-C4-C6-F7 55°; C1-Si2-C9-S10 37°; hydrogen bond O5-H···N14 1.94 Å, 0.091
- 3: C1-Si2-C3-C4 -147°; Si2-C3-C4-O5 72°; C3-C4-O5-H30 -167°; C3-C4-C6-F7 -58°; C1-Si2-C9-S10 59°; hydrogen bond O5-H···O22 2.11 Å, 0.094
- 4: C1-Si2-C3-C4 49°; Si2-C3-C4-O5 -61°; C3-C4-O5-H30 -180°; C3-C4-C6-F7 -64°; C1-Si2-C9-S10 56°, 0.123
- 5: C1-Si2-C3-C4 169°; Si2-C3-C4-O5 -55°; C3-C4-O5-H30 -178°; C3-C4-C6-F7 -70°; C1-Si2-C9-S10 152°; hydrogen bond N11-H···O5 2.22 Å; hydrogen bond N19-H···O22 2.04 Å, 0.194

C[Si@@](C[C@@H](O)C(F)F)([C@H](S)NN)n1nc(C#N)c(NOC=O)n1:

- 1: C1-Si2-C3-C4 -69°; Si2-C3-C4-O5 63°; C3-C4-O5-H30 62°; C3-C4-C6-F7 57°; C1-Si2-C9-S10 30°, 0.000
- 2: C1-Si2-C3-C4 171°; Si2-C3-C4-O5 48°; C3-C4-O5-H30 176°; C3-C4-C6-F7 -59°; C1-Si2-C9-S10 34°; hydrogen bond N19-H···O22 2.03 Å, 0.026
- 3: C1-Si2-C3-C4 174°; Si2-C3-C4-O5 -61°; C3-C4-O5-H30 70°; C3-C4-C6-F7 164°; C1-Si2-C9-S10 -66°; hydrogen bond N11-H···N23 2.21 Å, 0.114
- 4: C1-Si2-C3-C4 -68°; Si2-C3-C4-O5 57°; C3-C4-O5-H30 -170°; C3-C4-C6-F7 -180°; C1-Si2-C9-S10 -67°; hydrogen bond N19-H···O22 2.04 Å, 0.128
- 5: C1-Si2-C3-C4 -34°; Si2-C3-C4-O5 174°; C3-C4-O5-H30 178°; C3-C4-C6-F7 70°; C1-Si2-C9-S10 -55°, 0.199